Computed bond dissociation enthalpies of CN(C)N1C=CCC1 (isolated molecules, 298.15 K, machine-learned potential, ±0.5 kcal/mol)

bond: radicals formed; bond dissociation enthalpy (kcal/mol)
N-N: C[N]C + C1=C[N]CC1; 42.0
C-N: methyl radical, [CH3] + C[N]N1C=CCC1; 60.8
C-H: CN(C)N1C=C[CH]C1 + hydrogen atom, [H]; 81.4
C-H: CN(C)N1[CH]CC=C1 + hydrogen atom, [H]; 90.1
C-H: [CH2]N(C)N1C=CCC1 + hydrogen atom, [H]; 93.3
C-H: CN(C)N1[C]=CCC1 + hydrogen atom, [H]; 112.3
C-H: CN(C)N1C=[C]CC1 + hydrogen atom, [H]; 115.7